Heats of reaction (calculated, isolated molecules, 298.15 K, ±1.8 to 5 kJ/mol)

reaction: type | ΔH (kJ/mol)
- Oc1cnc(F)o1 + chlorine (ClCl) → Oc1oc(F)nc1Cl + hydrogen chloride (Cl): chlorination of the aromatic ring | -107
- Oc1cnc(F)o1 + nitric acid (O[N+](=O)[O-]) → O=[N+]([O-])c1nc(F)oc1O + water (O): nitration of the aromatic ring with nitric acid | -126
- C=C=CC(=O)O + hydrogen ([H][H]) → C=CCC(=O)O: hydrogenation of the C=C bond | -161
- C=C=CC(=O)O + water (O) → O=C(O)C=CCO: addition of water to the C=C bond | -82
- C=C=CC(=O)O + methanol (CO) → C=C=CC(=O)OC + water (O): esterification with methanol | -20
- C=C=CC(=O)O + methane (C) → allene (C=C=C) + acetic acid (CC(=O)O): exchange of groups with methane | 13
- NC(=O)COC(=S)CC(N)=O + chlorine (ClCl) → NC(=O)COC(=S)C(Cl)C(N)=O + hydrogen chloride (Cl): chlorination of a saturated carbon | -104
- NC(=O)COC(=S)CC(N)=O + methane (C) → CCC(=S)OCC(N)=O + formamide (NC=O): exchange of groups with methane | 45
- NC(=O)COC(=S)CC(N)=O + water (O) → ammonia (N) + NC(=O)CC(=S)OCC(=O)O: hydrolysis of the C(=O)-N bond | 14
- NC(=O)COC(=S)CC(N)=O + water (O) → ammonia (N) + NC(=O)COC(=S)CC(=O)O: hydrolysis of the C(=O)-N bond | 9
- NC(=O)c1ccc2cc(-c3ccccc3)oc2c1 + methane (C) → Cc1ccc2cc(-c3ccccc3)oc2c1 + formamide (NC=O): exchange of groups with methane | 37
- NC(=O)c1ccc2cc(-c3ccccc3)oc2c1 + water (O) → ammonia (N) + O=C(O)c1ccc2cc(-c3ccccc3)oc2c1: hydrolysis of the C(=O)-N bond | -2
- NC(=O)c1ccc2cc(-c3ccccc3)oc2c1 + nitric acid (O[N+](=O)[O-]) → NC(=O)c1cc2oc(-c3ccccc3)cc2cc1[N+](=O)[O-] + water (O): nitration of the aromatic ring with nitric acid | -103
- NC(=O)c1ccc2cc(-c3ccccc3)oc2c1 + chlorine (ClCl) → NC(=O)c1ccc2c(Cl)c(-c3ccccc3)oc2c1 + hydrogen chloride (Cl): chlorination of the aromatic ring | -109
- CCC=CC1CCC1 + hydrogen bromide (Br) → CCCC(Br)C1CCC1: addition of hydrogen bromide to the C=C bond | -78
- CCC=CC1CCC1 + hydrogen ([H][H]) → CCCCC1CCC1: hydrogenation of the C=C bond | -116
- CCC=CC1CCC1 + methane (C) → vinylcyclobutane (C=CC1CCC1) + propane (CCC): exchange of groups with methane | 21
- CCC=CC1CCC1 + hydrogen ([H][H]) → CCC=CC(C)CC: opening of the four-membered ring with hydrogen | -147
- O=CCC=C=Cc1ccncc1 + chlorine (ClCl) → O=CCC=C=Cc1ccncc1Cl + hydrogen chloride (Cl): chlorination of the aromatic ring | -120
- O=CCC=C=Cc1ccncc1 + 1,3-butadiene (C=CC=C) → O=CCC=C1CC=CCC1c1ccncc1: Diels-Alder reaction with 1,3-butadiene | -200
- O=CCC=C=Cc1ccncc1 + hydroxylamine (NO) → ON=CCC=C=Cc1ccncc1 + water (O): oxime formation | -54
- O=CCC=C=Cc1ccncc1 + hydrogen chloride (Cl) → O=CCCC(Cl)=Cc1ccncc1: addition of hydrogen chloride to the C=C bond | -107
- CCN1CCC(N)CC1=O + methane (C) → ethane (CC) + CN1CCC(N)CC1=O: exchange of groups with methane | 18
- CCN1CCC(N)CC1=O + chlorine (ClCl) → CCN1CCC(N)(Cl)CC1=O + hydrogen chloride (Cl): chlorination of a saturated carbon | -154
- CCN1CCC(N)CC1=O + chlorine (ClCl) → CCN1CC(Cl)C(N)CC1=O + hydrogen chloride (Cl): chlorination of a saturated carbon | -130
- COc1cc(F)cs1 + chlorine (ClCl) → Fc1csc(OCCl)c1 + hydrogen chloride (Cl): chlorination of a saturated carbon | -121
- COc1cc(F)cs1 + nitric acid (O[N+](=O)[O-]) → COc1cc(F)c([N+](=O)[O-])s1 + water (O): nitration of the aromatic ring with nitric acid | -100
- COc1cc(F)cs1 + chlorine (ClCl) → COc1scc(F)c1Cl + hydrogen chloride (Cl): chlorination of the aromatic ring | -102
- COc1cc(F)cs1 + chlorine (ClCl) → COc1cc(F)c(Cl)s1 + hydrogen chloride (Cl): chlorination of the aromatic ring | -98
- O=S(=O)(Nc1ccc[nH]1)C1CCCCN1 + chlorine (ClCl) → O=S(=O)(Nc1[nH]ccc1Cl)C1CCCCN1 + hydrogen chloride (Cl): chlorination of the aromatic ring | -109
- O=S(=O)(Nc1ccc[nH]1)C1CCCCN1 + nitric acid (O[N+](=O)[O-]) → O=[N+]([O-])c1c[nH]c(NS(=O)(=O)C2CCCCN2)c1 + water (O): nitration of the aromatic ring with nitric acid | -134
- O=S(=O)(Nc1ccc[nH]1)C1CCCCN1 + chlorine (ClCl) → O=S(=O)(Nc1ccc[nH]1)C1(Cl)CCCCN1 + hydrogen chloride (Cl): chlorination of a saturated carbon | -124
- CC(C)C1C=CC1 + water (O) → CC(C)C1CC(O)C1: addition of water to the C=C bond | -66
- CC(C)C1C=CC1 + hydrogen chloride (Cl) → CC(C)C1CCC1Cl: addition of hydrogen chloride to the C=C bond | -90
- CC(C)C1C=CC1 + hydrogen bromide (Br) → CC(C)C1CCC1Br: addition of hydrogen bromide to the C=C bond | -97
- CC(C)C1C=CC1 + hydrogen ([H][H]) → isopropylcyclobutane (CC(C)C1CCC1): hydrogenation of the C=C bond | -137
- benzyloxirane (c1ccc(CC2CO2)cc1) + methane (C) → methyloxirane (CC1CO1) + toluene (Cc1ccccc1): exchange of groups with methane | 10
- benzyloxirane (c1ccc(CC2CO2)cc1) + water (O) → OCC(O)Cc1ccccc1: opening of the epoxide with water | -99
- benzyloxirane (c1ccc(CC2CO2)cc1) + nitric acid (O[N+](=O)[O-]) → O=[N+]([O-])c1ccc(CC2CO2)cc1 + water (O): nitration of the aromatic ring with nitric acid | -130
- benzyloxirane (c1ccc(CC2CO2)cc1) + chlorine (ClCl) → Clc1ccc(CC2CO2)cc1 + hydrogen chloride (Cl): chlorination of the aromatic ring | -124
- CC(C)(C)C(=O)C(=O)Cl + hydrogen cyanide (C#N) → CC(C)(C)C(O)(C#N)C(=O)Cl: addition of hydrogen cyanide to the carbonyl group | -50
- CC(C)(C)C(=O)C(=O)Cl + hydroxylamine (NO) → CC(C)(C)C(=NO)C(=O)Cl + water (O): oxime formation | -50
- CC(C)(C)C(=O)C(=O)Cl + chlorine (ClCl) → CC(C)(CCl)C(=O)C(=O)Cl + hydrogen chloride (Cl): chlorination of a saturated carbon | -119
- CC(C)(C)C(=O)C(=O)Cl + methane (C) → CC(=O)C(=O)Cl + isobutane (CC(C)C): exchange of groups with methane | 12